Conformers, calculated (gas phase, atoms numbered as in the SMILES, hydrogens last, from a machine-learned potential, ±0.4 kJ/mol)

**N/C=N\C(=O)Cc1ccc(C(F)(F)F)cc1**

conformer: shape | ΔE (kJ/mol)
1: H17-N1-C2-N3 -179°; C2-N3-C4-O5 -3°; N3-C4-C6-C7 -76°; C4-C6-C7-C8 89°; C9-C10-C11-F12 -29°; hydrogen bond N1-H···O5 1.88 Å | 0.0
2: H17-N1-C2-N3 -179°; C2-N3-C4-O5 -2°; N3-C4-C6-C7 -78°; C4-C6-C7-C8 -86°; C9-C10-C11-F12 -32°; hydrogen bond N1-H···O5 1.88 Å | 0.1
3: H17-N1-C2-N3 1°; C2-N3-C4-O5 -4°; N3-C4-C6-C7 -75°; C4-C6-C7-C8 -87°; C9-C10-C11-F12 -104°; hydrogen bond N1-H···O5 1.88 Å | 0.1

**NCC(=O)/N=C/C(F)F**

1: H10-N1-C2-C3 37°; N1-C2-C3-O4 -19°; C2-C3-N5-C6 -133°; N5-C6-C7-F8 -117° | 0.0
2: H10-N1-C2-C3 -59°; N1-C2-C3-O4 -1°; C2-C3-N5-C6 -178°; N5-C6-C7-F8 -123° | 1.8
3: H10-N1-C2-C3 54°; N1-C2-C3-O4 -6°; C2-C3-N5-C6 -128°; N5-C6-C7-F8 -137° | 4.1
4: H10-N1-C2-C3 -71°; N1-C2-C3-O4 -148°; C2-C3-N5-C6 -121°; N5-C6-C7-F8 126° | 4.6
5: H10-N1-C2-C3 -62°; N1-C2-C3-O4 -7°; C2-C3-N5-C6 -127°; N5-C6-C7-F8 -163° | 4.7

**NCC(=O)/N=C\C(F)F**

1: H10-N1-C2-C3 53°; N1-C2-C3-O4 -10°; C2-C3-N5-C6 -115°; N5-C6-C7-F8 164° | 0.0
2: H10-N1-C2-C3 -58°; N1-C2-C3-O4 155°; C2-C3-N5-C6 117°; N5-C6-C7-F8 -47° | 5.3
3: H10-N1-C2-C3 -40°; N1-C2-C3-O4 22°; C2-C3-N5-C6 122°; N5-C6-C7-F8 -119° | 6.1
4: H10-N1-C2-C3 159°; N1-C2-C3-O4 -138°; C2-C3-N5-C6 -98°; N5-C6-C7-F8 -114° | 7.1
5: H10-N1-C2-C3 -79°; N1-C2-C3-O4 -168°; C2-C3-N5-C6 -80°; N5-C6-C7-F8 -16° | 8.9

**NCC(=O)/N=C/Cl**

1: H8-N1-C2-C3 36°; N1-C2-C3-O4 -18°; C2-C3-N5-C6 -139° | 0.0
2: H8-N1-C2-C3 59°; N1-C2-C3-O4 0°; C2-C3-N5-C6 180° | 0.6
3: H8-N1-C2-C3 62°; N1-C2-C3-O4 -144°; C2-C3-N5-C6 -140° | 2.9
4: H8-N1-C2-C3 -66°; N1-C2-C3-O4 -147°; C2-C3-N5-C6 -130° | 3.8

**NCC(=O)/N=C/[N+](=O)[O-]**

1: H10-N1-C2-C3 161°; N1-C2-C3-O4 -20°; C2-C3-N5-C6 -127°; N5-C6-N7-O8 178° | 0.0
2: H10-N1-C2-C3 75°; N1-C2-C3-O4 154°; C2-C3-N5-C6 111°; N5-C6-N7-O8 5° | 0.8
3: H10-N1-C2-C3 59°; N1-C2-C3-O4 153°; C2-C3-N5-C6 128°; N5-C6-N7-O8 -178° | 2.9
4: H10-N1-C2-C3 -58°; N1-C2-C3-O4 0°; C2-C3-N5-C6 -179°; N5-C6-N7-O8 -1° | 4.0

**NCC(=O)/N=C\[N+](=O)[O-]**

1: H10-N1-C2-C3 53°; N1-C2-C3-O4 -17°; C2-C3-N5-C6 -97°; N5-C6-N7-O8 -167° | 0.0
2: H10-N1-C2-C3 84°; N1-C2-C3-O4 -151°; C2-C3-N5-C6 -92°; N5-C6-N7-O8 -175° | 1.4
3: H10-N1-C2-C3 -151°; N1-C2-C3-O4 173°; C2-C3-N5-C6 82°; N5-C6-N7-O8 -177° | 4.5
4: H10-N1-C2-C3 63°; N1-C2-C3-O4 160°; C2-C3-N5-C6 103°; N5-C6-N7-O8 -17° | 5.9